Molecules heated until they break, 1.5 ps at each temperature, calculated:

| SMILES | first breaks at (K) | bonds broken | pieces |
| --- | --- | --- | --- |
| C=COOc1sc(C(=O)OON=[N+]=[N-])c(C(=O)NSC#N)c1-c1ccc(S)cc1 | 1000 | C–C, N=N and 2 O–O | C12H6N2O2S3, C2H3O, CO2, NO and N2 |
| C1CC1C12C3C4(C5CC5)C1C1(C5CC5)C2(C2CC2)C3(C2CC2)C41C1CC1 | 3200 | 8 C–C and C–H | C24H27, C2H4 and H |
| O=C(O)/C=C/Pc1csc(C=CC#C[N+](=O)[O-])c1 | 4000 | C–N | C11H8O2PS and NO2 |
| O=[N+]([O-])C12C3C4C5C3C1([N+](=O)[O-])C5C42 | 4000 | 5 C–C, C–H and 2 C–N | C8H6 and 2 NO2 |
| O=C(NC1CCCCC1)c1ccc([SiH2][SiH2]c2ccc(C(=O)NC3CCCCC3)cc2)cc1 | 4000 | 4 C–C and C–N | C19H24NOSi2, C2H4N, 2 C2H4 and CO |
| c1ccc2c(c1)C1c3ccc(NNC45CC6CC(CC(C6)C4)C5)cc3C2c2ccc(NNC34CC5CC(CC(C5)C3)C4)cc21 | 3200 | 5 C–C and N–N | C16H20N2, C10H16N and C14H10N |
| C1C2CC1(NNSC13C4C5C1C1(SNNC67CC(C6)C7)C5(SNNC56CC(C5)C6)C4(SNNC45CC(C4)C5)C31SNNC13CC(C1)C3)C2 | 1800 | 2 C–C, N–H and N–S | C28H40N8S5 and C5H8N2 |
| C=CC12CC3(C=C)CC(C=C)(C1)CC(C=C)(C2)C3 | 4000 | 5 C–C | C11H14, C5H7 and C2H3 |
| C=COC(=O)Sc1cc(SSc2ccccc2)ccc1C12CC3CC(CC(C3)C1)C2 | 3200 | C–O and C–S | C22H23S3, C2H3O and CO (carbon monoxide) |
| O=C(OBC1CC1)OOS(=O)(=O)[SiH2]Cl | 3200 | O=S, O–O and S–Si | C4H6BO4 and SiH2SClO2 |
| O=C(C#CC1CC(C#CC(=O)OC(F)(F)F)CC(C#CC(=O)OC(F)(F)F)C1)OC(F)(F)F | 3200 | C–F and C–O | C17H9F7O5 and CF2O |
| O=C(OC(F)(F)F)[SiH2]C(=O)OC(F)(F)F | 2500 | C–F, 2 C–O and 2 C–Si | CH2F4OSi, CF2O and 2 CO (carbon monoxide) |

| SMILES | first breaks at (K) | bonds broken | pieces |
| --- | --- | --- | --- |
| CC(C)(C)NNC(=O)C1COCCOC(NF)CO1 | 3200 | 2 C–C, C–H, C–N, F–N and N–H | C6H10NO3, C4H11N2, CO, F and H |
| FC(F)(F)NNCS[SiH]1O[SiH](SCNNC(F)(F)F)O[SiH](SCNNC(F)(F)F)O1 | 4000 | 2 C–F, 2 C–H, 3 C–S, N–H, 3 N–N and Si–H | Si3H4S3O3, CF3N, CH3N, 2 CHF2N, 2 CH2N and 4 other small pieces |
| O=C(Cc1ccc2c(c1)C1(CC(=O)N[N+](=O)[O-])c3ccccc3C2(CC(=O)N[N+](=O)[O-])c2ccc(CC(=O)N[N+](=O)[O-])cc21)N[N+](=O)[O-] | 2500 | 2 C–C and 2 N–N | C27H21N5O7, CHNO and 2 NO2 |
| CSS(=O)(=O)ONC1CCCCC1 | 2500 | O–S and S–S | C6H12NO, CH3S and SO2 |
| CC(C)(NO)C1CC12CC2C(C)(C)NO | 3200 | 2 C–C, C–N and N–O | C8H12, C3H7N, H2NO and HO |
| O=[N+]([O-])C#COC1COCCOC(OC#C[N+](=O)[O-])CO1 | 2500 | 3 C–O and C≡C | C6H10O3, C3N2O5 and CO (carbon monoxide) |
| O=CSc1ccsc1SC=O | 4000 | C~S, 2 C–H and 3 C–S | C4H3S2, 2 CO (carbon monoxide) and HS |
| C[SiH2]C#CC1CCCC(C#C[SiH2]C)C1 | none up to 4000 | none | C12H20Si2 |
| ON[SiH](NO)NO | none up to 4000 | none | SiH7N3O3 |
| CSN=N[SiH](OOC(=O)C=O)c1ccc(C(=O)OSC23CC4CC(CC(C4)C2)C3)cc1 | 1800 | C–C, N–S, N–Si and O–O | C18H23O3S2Si, CO2, CHO and N2 (nitrogen) |
| B(N[PH]1=N[PH2]=N[PH](NBc2ccccc2)=N1)c1ccccc1 | 4000 | B–C, N–P and P–H | C6H10BN4P3, C6H6 and BH2N |
| O=C(O)C1C(C(=O)O)C(C(=O)O)C1C(=O)O | 4000 | 3 C–C, C–O and 2 O–H | C6H6O4, CO2 (carbon dioxide), H2O and CO (carbon monoxide) |

SMILES	first breaks at (K)	bonds broken	pieces
C=CC(C)(C)S(=O)(=O)C(F)(F)OC	2500	C–O and 2 C–S	C5H9, CF2O, CH3 and SO2
C=Cc1ccc(SC#CS(=O)(=O)C#CSc2ccc(C=C)cc2)cc1	none up to 4000	none	C20H14O2S3
NC1CC12CC2C(=O)O[N+](=O)[O-]	2500	2 C–C and N–O	C5H8N, CO2 and NO2
BC(=O)Nc1sc(C#CP)c(C=CC(=O)O)c1[SiH2]NO	3200	B–C and C–N	C9H12BN2O3PSSi and CO (carbon monoxide)
CC(C)(C)[SiH]1O[Si](C(C)(C)C)(C(C)(C)C)O[Si](C(C)(C)C)(C(C)(C)C)O1	3200	C–C and C–H	C19H42O3Si3, CH3 and H
C=CNNC(F)(F)C(=O)NSNO	2500	C–C, N–H, N–N, N–O and N–S	C2H4N, CHF2N, CHNO, H2O and NS
O=[N+]([O-])BNNC12CC3CC(NNB[N+](=O)[O-])(C1)CC(NNB[N+](=O)[O-])(C3)C2	3200	5 B–N, 5 C–C, C–H, C–N, 2 N=O, N–H and N–N	C10H15N3, BH3N2O2, H2N2, 2 BHO and 2 NO
CNC(=O)SC12CC(S(=O)(=O)C34CC(SC(=O)NC)(C3)C4)(C1)C2	2500	2 C–C, C–S and N–H	C12H17NO3S3 and C2H3NO
ClOC1CCCC(OCl)C1	4000	Cl–O, 3 C–C, 2 C–H and C–O	C3H5, C2H3, HCl (hydrogen chloride), CO (carbon monoxide), ClO and H
O=C(O)C(F)(F)N(C(F)(F)C(=O)O)C(F)(F)C(=O)O	none up to 4000	none	C6H3F6NO6
Pc1ccc2c(c1)C1c3ccccc3C2(P)c2ccccc21	4000	3 C~C, 3 C–C, C–H, 2 C–P and P–H	C14H10P, C6H4 and H2P
C#CNC(=O)c1ccc2c(c1)C1(C(=O)NC#C)c3ccc(C(=O)NC#C)cc3C2(C(=O)NC#C)c2cc(C(=O)NC#C)ccc21	4000	C~C, 5 C–C and 3 C–N	C26H13N2O2, 3 C2H2N and 3 CO (carbon monoxide)

SMILES                                                                                                                    first breaks at (K)  bonds broken                pieces
O=C(O)C1COC([SiH3])COC(C(=O)SBr)CO1                                                                                       3200                 2 C–C, 2 C–O, C–S and C–Si  C4H6O2, C3H4O3, H3Si, CO and SBr
Sc1c(S)c(S)c(S)c(S)c1S                                                                                                    none up to 4000      none                        C6H6S6
PNc1ccccc1                                                                                                                none up to 4000      none                        C6H8NP
CC(C)(C#N)OOC(C)(C)C12C3C4C1C1(C(=O)NC56CC(C(C)(C)[N+](=O)[O-])(C5)C6)C4([SiH2][SiH2]C(=O)NC#N)C3C12C(=O)NC12CC(F)(C1)C2  3200                 11 C–C, 3 C–N and O–O       C16H17FN4O2Si2, C7H9, C3H6O, C3H3NO, 2 CH3 and 2 other small pieces

SMILES	first breaks at (K)	bonds broken	pieces
CC(C)(NO)C1COC(C#CNOONO)COC(NNC23CC4CC(CC(C4)C2)C3)CO1	1000	O–O	C21H35N4O5 and H2NO2
S[SiH2][Si]1([SiH2]S)O[Si]([SiH2]S)([SiH2]S)O[Si]([SiH2]S)([SiH2]S)O1	3200	O–Si, 2 Si–H and 3 Si–Si	Si7H14S4O3 and 2 SiH2S
NONNS(=O)(=O)NNON	1800	N–O	H6N5SO3 and H2NO
O=C(O)CN(CC(=O)O)CC(=O)O	4000	C–C, 2 C–H, C–N and O–H	C3H3NO2, C2H4O2, CO2 (carbon dioxide) and H2 (hydrogen)
O=C(O/N=N/S)OS(=O)(=O)OC(=O)O/N=N/S	1800	2 C–O, 2 N–O and 2 N–S	HS2O4, 2 CO2, 2 N2 (nitrogen) and HS
CC(C)(C)OC(=O)C(C)(C)C12CC(C(C)(C)C(=O)OC(C)(C)C)(C1)C2	3200	2 C–C and C–O	C16H27O2, C4H6O2 and CH3
C1CC1C1CC12CC2C1CC1	4000	5 C–C and 3 C–H	C9H12, C2H2 and 2 H
C=CNNc1c(C=C)c(CONO)c(Br)c(SSN)c1NPC=C	3200	C–P, N–H, N–N and S–S	C9H10BrN3O2PS, C2H4N, C2H3 and H2NS
Cl[SiH2]P1([SiH2]Cl)=NP([SiH2]Cl)([SiH2]Cl)=NP([SiH2]Cl)([SiH2]Cl)=N1	3200	Cl–Si, N–P, 2 P–Si and Si–H	P3Si5H11N3Cl5 and SiHCl
C=COC(=O)[SiH]1O[SiH2]O[Si](Br)(NNC#N)O1	1800	C–O and C–Si	C3H8BrN3O4Si3 and CO
FNNSSC1CCCC(C23CC(C(F)(F)[SiH2]S)(C2)C3)C1	2500	C–F, C–S, F–N, 2 N–H, N–S and Si–H	C12H19F2SSi, HF (hydrogen fluoride), N2 (nitrogen), S2 and H
C1C2CC3CC1CC(OONOOC14CC5CC(CC(C5)C1)C4)(C2)C3	1000	2 O–O	2 C10H15O and HNO2
NC12CC(/N=N/OC3COC(O/N=N/C45CC(N)(C4)C5)COC(O/N=N/C45CC(N)(C4)C5)CO3)(C1)C2	2500	3 C–C, 2 C–N, C–O and 2 N–O	C10H15N3O5, 2 C5H8N, CH2O and 2 N2 (nitrogen)
O=C(O)C12CC3CC(C(=O)O)(C1)CC(C(=O)O)(C3)C2	none up to 4000	none	C13H16O6
C=CSSNC12CC3(F)CC(C(=O)NO)(C1)CC(C14CC(C(F)(F)S)(C1)C4)(C3)C2	3200	C–F, C–H, C–S and N–H	C17H22F3N2O2S3 and C2H3
BC#Cc1ccc(C2CC(c3ccc(C#CB)cc3)C2c2ccc(C#CB)cc2)cc1	4000	B–C and 3 C–C	C18H14B2 and C10H9B
O=C(OC1CC1)PC1CC12CC2PC(=O)OC1CC1	2500	2 C–C and C–P	C9H13O2P2 and C4H5O2
[N-]=[N+]=Nc1ccc(C=Cc2ccc(C(=O)NC(=O)OCl)c(C(=O)O/C=C/C3CCCCC3)c2)cc1	3200	N=N	C25H23ClN2O5 and N2 (nitrogen)
CC(C)([SiH2]OON=[N+]=[N-])c1cccs1	1000	C–Si, N=N and O–O	C7H9S, SiH2O, NO and N2
[N-]=[N+]=NNNC12CC(NNN=[N+]=[N-])(C1)C2	1800	C–C, 2 N=N, N–H and N–N	C5H9N4, 3 N2 (nitrogen) and H

SMILES                                                                                                    first breaks at (K)  bonds broken                      pieces
CONC12CC(Nc3c([SiH2]SSN=[N+]=[N-])ccc(-c4ccc(C(F)(F)OOC5CC5)cc4)c3PNNC3CC3)(C1)C2                         1800                 N=N                               C25H32F2N5O3PS2Si and N2 (nitrogen)
c1cc2ccc3cc(C4CC4)c(C4CC4)c4ccc(c1)c2c34                                                                  4000                 2 C–C and 2 C–H                   C20H14 and C2H4 (ethylene)
C1C2CC3CC1CC(PC14CC(OOC5CC5)(C1)C4)(C2)C3                                                                 1800                 3 C–C and O–O                     C15H22OP and C3H5O
c1ccc(C23CC(/N=N/NC4CC45CC5C4CC4)(C2)C3)cc1                                                               2500                 3 C–C, C–N and N–N                C11H11, C8H12N and N2 (nitrogen)
SC1CCCC(S)C1                                                                                              4000                 C–S                               C6H11S and HS
ONC12CC([SiH]3O[SiH2]O[Si](C45CC(NO)(C4)C5)(C45CC(NO)(C4)C5)O3)(C1)C2                                     3200                 4 C–C, N–O, O–Si and Si–H         C15H26N3O5Si3 and HO
Br/C=C/c1ccc(Cc2cccc(Cc3ccc(/C=C/Br)cc3)c2Cc2ccc(/C=C/Br)cc2)cc1                                          3200                 C–H                               C33H26Br3 and H
[N-]=[N+]=NNC(F)(F)C1CC12CC2C(=O)OC(=O)O                                                                  1800                 N=N                               C8H8F2N2O4 and N2
[SiH3]c1ccc([SiH](c2ccc([SiH3])cc2)[Si](c2ccc([SiH3])cc2)(c2ccc([SiH3])cc2)c2ccc([SiH3])cc2)cc1           4000                 C~C, C–H, C–Si and 2 Si–H         C24H27Si6, C6H7Si and H2 (hydrogen)
O=C(OBr)SC12CC(NNNO)(C1)C2                                                                                1800                 Br–O, C–C and C–S                 C5H10N3OS, CO2 (carbon dioxide) and Br
C#COc1cc2c(OSSC(C)(C)C)c(Pc3ccc(C#N)cc3)c(BC)c(CP)c2cc1PF                                                 3200                 C–S and O–S                       C21H17BFNO2P3, C4H9 and S2
O=[N+]([O-])NNBS(=O)(=O)BNN[N+](=O)[O-]                                                                   2500                 B–S and N–N                       B2H6N5SO4 and NO2
NC=Cc1ccc2c(c1)C1c3ccc(C=CN)cc3C2(C=CN)c2cc(C=CN)ccc21                                                    none up to 4000      none                              C28H26N4
O=C(Nc1ccccc1)[SiH2]C1CC12CC2[SiH2]C(=O)Nc1ccccc1                                                         3200                 3 C–C, C–H, C–N, C–Si and 2 Si–H  C9H11NOSi, C9H11NSi and CO
C=CC(=O)SSc1cc2ccc3c(C(=O)NC(F)(F)C#CNO)cc(C45CC6CC(CC(C6)C4)C5)c4ccc(c1)c2c34                            3200                 N–O                               C33H27F2N2O2S2 and HO
CC(C)(/N=N/N)C12c3ccc(S)cc3C(NNNO)(c3cc(C45CC(C#N)(C4)C5)ccc31)c1ccc(C(=O)OC(=O)NC(=O)[SiH3])cc12         2500                 C–N, C–O and N–N                  C30H26N4O2S, C2H4NO3Si, H2N and N2 (nitrogen)
N#CNNC(F)(F)OC(=O)c1cc(C(=O)OC(F)(F)NNC#N)c(C(=O)OC(F)(F)NNC#N)c(C(=O)OC(F)(F)NNC#N)c1C(=O)OC(F)(F)NNC#N  3200                 C–F, N–H and 2 N–N                C19H9F9N11O10, CHN2, CN2 and HF (hydrogen fluoride)
CO[SiH]1O[SiH2]O[SiH](OC)O1                                                                               none up to 4000      none                              C2H10O5Si3
Cc1ccc(C2CCCC(N=[N+]=[N-])C2)cc1                                                                          4000                 3 C–C, C–H and N=N                C10H11, C2H4 (ethylene), CHN, N2 and H
N#CPC#CCC#CPC#N                                                                                           none up to 4000      none                              C7H4N2P2